Interaction energies (calculated, isolated molecules, molecules kept rigid in the shapes that they have in contact, zero with the same shapes far apart, machine-learned potential, ±0.4 kJ/mol):

C[P@@H]CF and CC=O (acetaldehyde), F···C:

distance (Å)  interaction energy (kJ/mol)
2.46          -7.5
2.66          -15.7
2.86          -17.5
3.06          -16.5
3.26          -14.5
3.56          -11.2
3.86          -8.4
4.36          -5.2
4.86          -3.3
5.86          -1.5
6.86          -0.8
8.86          -0.3

C=CCCO and c1cnc[nH]1, H···N:

distance (Å)  interaction energy (kJ/mol)
1.50          -16.2
1.70          -36.7
1.90          -41.3
2.10          -38.9
2.30          -34.0
2.60          -26.0
2.90          -19.4
3.40          -11.7
3.90          -7.3
4.90          -3.2
5.90          -1.6
7.90          -0.7

NCCC(N)=O and ClC(Cl)Cl (chloroform), C···Cl:

distance (Å)  interaction energy (kJ/mol)
3.33          -17.2
3.53          -30.4
3.73          -33.4
3.93          -31.7
4.13          -28.0
4.43          -21.7
4.73          -16.2
5.23          -9.6
5.73          -5.6
6.73          -2.0
7.73          -0.7
9.73          0.0